# Calculated reaction energies (gas phase, 298.15 K, from a machine-learned potential, ±3 kJ/mol)

{"reaction": "CC(C)c1cn[nH]c1S + methane, C → ethane, CC + CCc1cn[nH]c1S", "delta_h_kj_per_mol": 16.5, "gibbs_energy_of_reaction_kj_per_mol": 11.4}
{"reaction": "CC(C)c1cn[nH]c1S + chlorine, ClCl → CC(C)c1c(Cl)n[nH]c1S + hydrogen chloride, Cl", "delta_h_kj_per_mol": -117.8, "gibbs_energy_of_reaction_kj_per_mol": -115.3}
{"reaction": "CC(C)c1cn[nH]c1S + chlorine, ClCl → CC(CCl)c1cn[nH]c1S + hydrogen chloride, Cl", "delta_h_kj_per_mol": -119.9, "gibbs_energy_of_reaction_kj_per_mol": -116.9}
{"reaction": "CC(C)c1cn[nH]c1S + chlorine, ClCl → CC(C)(Cl)c1cn[nH]c1S + hydrogen chloride, Cl", "delta_h_kj_per_mol": -133.1, "gibbs_energy_of_reaction_kj_per_mol": -128.0}
{"reaction": "CC(C)c1cn[nH]c1S + nitric acid, O[N+](=O)[O-] → CC(C)c1c([N+](=O)[O-])n[nH]c1S + water, O", "delta_h_kj_per_mol": -105.7, "gibbs_energy_of_reaction_kj_per_mol": -98.4}
{"reaction": "Nc1ccc([SiH2]OCC2CO2)cc1 + chlorine, ClCl → Nc1ccc([SiH2]OCC2CO2)cc1Cl + hydrogen chloride, Cl", "delta_h_kj_per_mol": -127.1, "gibbs_energy_of_reaction_kj_per_mol": -123.3}
{"reaction": "Nc1ccc([SiH2]OCC2CO2)cc1 + chlorine, ClCl → Nc1ccc([SiH2]OCC2OC2Cl)cc1 + hydrogen chloride, Cl", "delta_h_kj_per_mol": -128.6, "gibbs_energy_of_reaction_kj_per_mol": -125.8}
{"reaction": "Nc1ccc([SiH2]OCC2CO2)cc1 + nitric acid, O[N+](=O)[O-] → Nc1ccc([SiH2]OCC2CO2)c([N+](=O)[O-])c1 + water, O", "delta_h_kj_per_mol": -130.3, "gibbs_energy_of_reaction_kj_per_mol": -120.8}
{"reaction": "Nc1ccc([SiH2]OCC2CO2)cc1 + nitric acid, O[N+](=O)[O-] → Nc1ccc([SiH2]OCC2CO2)cc1[N+](=O)[O-] + water, O", "delta_h_kj_per_mol": -135.7, "gibbs_energy_of_reaction_kj_per_mol": -128.2}
{"reaction": "Nc1ccc([SiH2]OCC2CO2)cc1 + water, O → Nc1ccc([SiH2]OCC(O)CO)cc1", "delta_h_kj_per_mol": -99.3, "gibbs_energy_of_reaction_kj_per_mol": -51.7}
{"reaction": "Nc1ccc([SiH2]OCC2CO2)cc1 + methane, C → methyloxirane, CC1CO1 + CO[SiH2]c1ccc(N)cc1", "delta_h_kj_per_mol": 23.1, "gibbs_energy_of_reaction_kj_per_mol": 9.9}
{"reaction": "Nc1ccc([SiH2]OCC2CO2)cc1 + chlorine, ClCl → Nc1ccc([SiH2]OCC2CO2)c(Cl)c1 + hydrogen chloride, Cl", "delta_h_kj_per_mol": -127.6, "gibbs_energy_of_reaction_kj_per_mol": -122.9}
{"reaction": "Nc1ccc([SiH2]OCC2CO2)cc1 + chlorine, ClCl → Nc1ccc([SiH2]OCC2(Cl)CO2)cc1 + hydrogen chloride, Cl", "delta_h_kj_per_mol": -131.4, "gibbs_energy_of_reaction_kj_per_mol": -126.4}
{"reaction": "NCNC1CCCSC1 + chlorine, ClCl → NCNC1(Cl)CCCSC1 + hydrogen chloride, Cl", "delta_h_kj_per_mol": -146.5, "gibbs_energy_of_reaction_kj_per_mol": -142.5}
{"reaction": "NCNC1CCCSC1 + hydrogen peroxide, OO → NCNC1CCCS(=O)C1 + water, O", "delta_h_kj_per_mol": -220.0, "gibbs_energy_of_reaction_kj_per_mol": -214.5}
{"reaction": "NCNC1CCCSC1 + chlorine, ClCl → NCNC1CCCSC1Cl + hydrogen chloride, Cl", "delta_h_kj_per_mol": -128.6, "gibbs_energy_of_reaction_kj_per_mol": -126.1}
{"reaction": "C=CS(=O)(=O)CCC(F)F + hydrogen bromide, Br → CC(Br)S(=O)(=O)CCC(F)F", "delta_h_kj_per_mol": -74.4, "gibbs_energy_of_reaction_kj_per_mol": -27.7}
{"reaction": "C=CS(=O)(=O)CCC(F)F + water, O → O=S(=O)(CCO)CCC(F)F", "delta_h_kj_per_mol": -52.7, "gibbs_energy_of_reaction_kj_per_mol": -2.8}
{"reaction": "C=CS(=O)(=O)CCC(F)F + 1,3-butadiene, C=CC=C → O=S(=O)(CCC(F)F)C1CC=CCC1", "delta_h_kj_per_mol": -181.5, "gibbs_energy_of_reaction_kj_per_mol": -119.3}
{"reaction": "C=CS(=O)(=O)CCC(F)F + chlorine, ClCl → C=CS(=O)(=O)CC(Cl)C(F)F + hydrogen chloride, Cl", "delta_h_kj_per_mol": -104.5, "gibbs_energy_of_reaction_kj_per_mol": -100.1}
{"reaction": "C=CS(=O)(=O)CCC(F)F + water, O → CC(O)S(=O)(=O)CCC(F)F", "delta_h_kj_per_mol": -63.7, "gibbs_energy_of_reaction_kj_per_mol": -15.4}
{"reaction": "C=CS(=O)(=O)CCC(F)F + hydrogen bromide, Br → O=S(=O)(CCBr)CCC(F)F", "delta_h_kj_per_mol": -74.4, "gibbs_energy_of_reaction_kj_per_mol": -29.9}
{"reaction": "C=CS(=O)(=O)CCC(F)F + chlorine, ClCl → C=CS(=O)(=O)CCC(F)(F)Cl + hydrogen chloride, Cl", "delta_h_kj_per_mol": -123.8, "gibbs_energy_of_reaction_kj_per_mol": -119.0}
{"reaction": "C=CS(=O)(=O)CCC(F)F + hydrogen, [H][H] → CCS(=O)(=O)CCC(F)F", "delta_h_kj_per_mol": -141.4, "gibbs_energy_of_reaction_kj_per_mol": -104.9}
{"reaction": "COC(=O)CC(C)C(N)=O + chlorine, ClCl → COC(=O)C(Cl)C(C)C(N)=O + hydrogen chloride, Cl", "delta_h_kj_per_mol": -99.1, "gibbs_energy_of_reaction_kj_per_mol": -95.7}
{"reaction": "COC(=O)CC(C)C(N)=O + chlorine, ClCl → COC(=O)CC(C)(Cl)C(N)=O + hydrogen chloride, Cl", "delta_h_kj_per_mol": -123.3, "gibbs_energy_of_reaction_kj_per_mol": -119.3}
{"reaction": "COC(=O)CC(C)C(N)=O + water, O → COC(=O)CC(C)C(=O)O + ammonia, N", "delta_h_kj_per_mol": 7.9, "gibbs_energy_of_reaction_kj_per_mol": 6.6}
{"reaction": "COC(=O)CC(C)C(N)=O + water, O → CC(CC(=O)O)C(N)=O + methanol, CO", "delta_h_kj_per_mol": 21.3, "gibbs_energy_of_reaction_kj_per_mol": 15.8}
{"reaction": "COC(=O)CC(C)C(N)=O + methane, C → CC(C)C(N)=O + methyl acetate, COC(C)=O", "delta_h_kj_per_mol": 19.0, "gibbs_energy_of_reaction_kj_per_mol": 2.8}
{"reaction": "C#CCC(=O)OC=C + hydrogen bromide, Br → C#CCC(=O)OC(C)Br", "delta_h_kj_per_mol": -77.6, "gibbs_energy_of_reaction_kj_per_mol": -31.9}
{"reaction": "C#CCC(=O)OC=C + water, O → C#CCC(=O)OC(C)O", "delta_h_kj_per_mol": -87.7, "gibbs_energy_of_reaction_kj_per_mol": -37.9}
{"reaction": "C#CCC(=O)OC=C + water, O → carboxymethylacetylene, C#CCC(=O)O + vinyl alcohol, C=CO", "delta_h_kj_per_mol": 0.1, "gibbs_energy_of_reaction_kj_per_mol": -4.1}
{"reaction": "C#CCC(=O)OC=C + methane, C → acetylene, C#C + C=COC(=O)CC", "delta_h_kj_per_mol": 13.4, "gibbs_energy_of_reaction_kj_per_mol": 13.0}
{"reaction": "C#CCC(=O)OC=C + 1,3-butadiene, C=CC=C → C#CCC(=O)OC1CC=CCC1", "delta_h_kj_per_mol": -175.7, "gibbs_energy_of_reaction_kj_per_mol": -112.6}
{"reaction": "C#CCC(=O)OC=C + water, O → C#CCC(=O)OCCO", "delta_h_kj_per_mol": -39.0, "gibbs_energy_of_reaction_kj_per_mol": 9.0}
{"reaction": "C#CCC(=O)OC=C + hydrogen, [H][H] → C#CCC(=O)OCC", "delta_h_kj_per_mol": -129.7, "gibbs_energy_of_reaction_kj_per_mol": -93.6}
{"reaction": "C#CCC(=O)OC=C + bromine, BrBr → C#CCC(=O)OC(Br)CBr", "delta_h_kj_per_mol": -114.1, "gibbs_energy_of_reaction_kj_per_mol": -66.1}